# Enthalpies of isomers (computed, isolated molecules, 298.15 K)

## C9H12N4O2 (±0.2 kcal/mol)

isomer: enthalpy above the lowest of these (kcal/mol)
O/N=C\O[C@@H]1CCCNc2cncnc21: 0.0
O/N=C/O[C@@H]1CCCNc2cncnc21: 0.1

## C10H10O4S (±0.2 kcal/mol)

C=C/C=C(/C(=O)S(C)(=O)=O)c1ccco1: 0.0
C=C/C=C(\C(=O)S(C)(=O)=O)c1ccco1: 2.6

## C14H24ClN3O2S (±0.3 kcal/mol)

N[C@@H]1CC[C@@]2(OC(=O)[C@H]3CCC[C@H](Cl)S3)CNCC[C@@H]2N1: 0.0
N[C@@H]1CC[C@@]2(OC(=O)[C@@H]3CCC[C@H](Cl)S3)CNCC[C@@H]2N1: 4.3
N[C@@H]1CC[C@@]2(OC(=O)[C@H]3CCC[C@H](Cl)S3)CNCC[C@H]2N1: 4.8
N[C@@H]1CC[C@@]2(OC(=O)[C@@H]3CCC[C@@H](Cl)S3)CNCC[C@H]2N1: 7.8

## C5H3BrClN (±0.4 kcal/mol)

Clc1cc(Br)ccn1: 0.0
Clc1ccnc(Br)c1: 0.4
Clc1ccc(Br)cn1: 0.7
Clc1ncccc1Br: 2.0

## C15H16ClN5O2S (±0.3 kcal/mol)

N#CCc1nc(NC(=O)[C@@H]2CC[C@@H]3C[C@@H](S)[C@H](Cl)C[C@@]32C#N)no1: 0.0
N#CCc1nc(NC(=O)[C@@H]2CC[C@H]3C[C@@H](S)[C@@H](Cl)C[C@]32C#N)no1: 0.2
N#CCc1nc(NC(=O)[C@@H]2CC[C@H]3C[C@@H](S)[C@@H](Cl)C[C@@]32C#N)no1: 2.8
N#CCc1nc(NC(=O)[C@@H]2CC[C@@H]3C[C@H](S)[C@H](Cl)C[C@]32C#N)no1: 4.3

## C9H7N3 (±0.5 kcal/mol)

C#Cc1nc2ccc(N)cc2[nH]1: 0.0
CC(=[N+]=[N-])c1ccc(C#N)cc1: 7.7
c1cc2c3c(ncc2nn1)CC3: 20.8
c1cc2nnncc2c2c1CC2: 34.0